**Computed bond dissociation enthalpy by substituent (gas phase, 298.15 K, ±0.02 eV)**

| substituent | molecule | product | bond dissociation enthalpy (eV) |
| --- | --- | --- | --- |
| amino | N#CCC(O)CN | N#CCC(O)[CH]N + [H] | 4.093 |
| fluoro | N#CCC(O)CF | N#CCC(O)[CH]F + [H] | 4.409 |
| carbamoyl | N#CCC(O)CC(N)=O | N#CCC(O)[CH]C(N)=O + [H] | 4.208 |
| aminomethyl | N#CCC(O)CCN | N#CCC(O)[CH]CN + [H] | 4.360 |
| hydroxy | N#CCC(O)CO | N#CCC(O)[CH]O + [H] | 4.179 |

| substituent | molecule | product | bond dissociation enthalpy (eV) |
| --- | --- | --- | --- |
| hydroxymethyl | CC(C)(C)CNC(=O)CCO | CC(C)(C)C[N]C(=O)CCO + [H] | 4.675 |
| difluoromethyl | CC(C)(C)CNC(=O)CC(F)F | CC(C)(C)C[N]C(=O)CC(F)F + [H] | 4.699 |
| fluoro | CC(C)(C)CNC(=O)CF | CC(C)(C)C[N]C(=O)CF + [H] | 4.811 |
| methoxy | COCC(=O)NCC(C)(C)C | COCC(=O)[N]CC(C)(C)C + [H] | 4.789 |
| ethyl | CCCC(=O)NCC(C)(C)C | CCCC(=O)[N]CC(C)(C)C + [H] | 4.652 |

| substituent | molecule | product | bond dissociation enthalpy (eV) |
| --- | --- | --- | --- |
| vinyl | C=CCNC(=O)CC(=O)N=[N+]=[N-] | [CH2]C=C + [N-]=[N+]=NC(=O)CC([NH])=O | 3.612 |
| phenyl | [N-]=[N+]=NC(=O)CC(=O)NCc1ccccc1 | [N-]=[N+]=NC(=O)CC([NH])=O + [CH2]c1ccccc1 | 3.737 |
| aminomethyl | [N-]=[N+]=NC(=O)CC(=O)NCCN | [N-]=[N+]=NC(=O)CC([NH])=O + [CH2]CN | 4.313 |
| bromo | [N-]=[N+]=NC(=O)CC(=O)NCBr | [N-]=[N+]=NC(=O)CC([NH])=O + [CH2]Br | 4.257 |
| isopropyl | CC(C)CNC(=O)CC(=O)N=[N+]=[N-] | [CH2]C(C)C + [N-]=[N+]=NC(=O)CC([NH])=O | 4.317 |